Bonds broken and formed, calculated (isolated molecules, 298.15 K, bond dissociation enthalpies in kJ/mol, ±2 kJ/mol)

O=C(S)Cc1ccc(Cl)cc1 + O (water) -> OCc1ccc(Cl)cc1 + O=CS: ΔH 83 kJ/mol
  broken: C-C in O=C(S)Cc1ccc(Cl)cc1 285, O-H in O (water) 496
  formed: C-O in OCc1ccc(Cl)cc1 336, C-H in O=CS 362

O=C(S)Cc1ccc(F)cc1 + F (hydrogen fluoride) -> O=C(S)CF + Fc1ccccc1 (fluorobenzene): ΔH 68 kJ/mol
  broken: C-C in O=C(S)Cc1ccc(F)cc1 411, F-H in F (hydrogen fluoride) 570
  formed: C-F in O=C(S)CF 437, C-H in Fc1ccccc1 (fluorobenzene) 476